Electron affinities of radicals, calculated (isolated molecules, 298.15 K, ±0.5 kcal/mol):

radical: anion, electron affinity (kcal/mol)
[CH2]C(=O)NN1CCC(SC)CC1: [CH2-]C(=O)NN1CCC(SC)CC1, 42.2
CSC1CCN([N]C(C)=O)CC1: CSC1CCN([N-]C(C)=O)CC1, 46.2
[CH2]C(=O)OCN=C(Cc1ccc(OC)cc1)OC: [CH2-]C(=O)OCN=C(Cc1ccc(OC)cc1)OC, 48.0
CSc1cc([NH])on1: CSc1cc([NH-])on1, 51.4